Computed bond dissociation enthalpy by substituent (gas phase, 298.15 K, from a machine-learned potential, ±0.5 kcal/mol):

substituent: molecule | product | bond dissociation enthalpy (kcal/mol)
- carbamoyl: NC(=O)c1cccc(CCS)c1 | NC(=O)c1cc[c]c(CCS)c1 + [H] | 112.6
- methoxycarbonyl: COC(=O)c1cccc(CCS)c1 | COC(=O)c1cc[c]c(CCS)c1 + [H] | 112.7
- phenyl: SCCc1cccc(-c2ccccc2)c1 | SCCc1[c]ccc(-c2ccccc2)c1 + [H] | 112.7
- cyclopropyl: SCCc1cccc(C2CC2)c1 | SCCc1[c]ccc(C2CC2)c1 + [H] | 112.8
- acetoxy: CC(=O)Oc1cccc(CCS)c1 | CC(=O)Oc1cc[c]c(CCS)c1 + [H] | 113.2
- methoxy: COc1cccc(CCS)c1 | COc1cc[c]c(CCS)c1 + [H] | 113.5
- fluoro: Fc1cccc(CCS)c1 | Fc1cc[c]c(CCS)c1 + [H] | 113.5
- nitro: O=[N+]([O-])c1cccc(CCS)c1 | O=[N+]([O-])c1cc[c]c(CCS)c1 + [H] | 113.6